Deprotonation enthalpies, calculated (isolated molecules, 298.15 K, from a machine-learned potential, ±0.6 kcal/mol)

FC(F)(F)c1cc2ccccc2[nH]1:

ion formed	atom	deprotonation enthalpy (kcal/mol)
FC(F)(F)c1cc2ccccc2[n-]1	N	337.3

FC(F)(F)c1cccc2cc(Br)[nH]c12:

ion formed	atom	deprotonation enthalpy (kcal/mol)
FC(F)(F)c1cccc2cc(Br)[n-]c12	N	334.1